Conformers (calculated, gas phase, atoms numbered as in the SMILES, hydrogens last, from a machine-learned potential, ±0.4 kJ/mol)

CC(C)[C@@H]1C=CCC[C@@H]1CCO

conformer	shape	energy above the lowest (kJ/mol)
1	C1-C2-C4-C5 -62°; C8-C9-C10-C11 57°; C9-C10-C11-O12 173°; C10-C11-O12-H32 177°	0.0
2	C1-C2-C4-C5 -61°; C8-C9-C10-C11 171°; C9-C10-C11-O12 -60°; C10-C11-O12-H32 179°	2.7
3	C1-C2-C4-C5 -61°; C8-C9-C10-C11 170°; C9-C10-C11-O12 180°; C10-C11-O12-H32 58°	3.4
4	C1-C2-C4-C5 -61°; C8-C9-C10-C11 171°; C9-C10-C11-O12 -63°; C10-C11-O12-H32 66°	3.6
5	C1-C2-C4-C5 -60°; C8-C9-C10-C11 66°; C9-C10-C11-O12 57°; C10-C11-O12-H32 62°	4.2

CC(C)[C@@H]1C=CCC[C@H]1Cc1ccccc1

conformer	shape	energy above the lowest (kJ/mol)
1	C1-C2-C4-C5 -175°; C8-C9-C10-C11 -171°; C9-C10-C11-C12 73°	0.0
2	C1-C2-C4-C5 55°; C8-C9-C10-C11 -65°; C9-C10-C11-C12 108°	0.0
3	C1-C2-C4-C5 -66°; C8-C9-C10-C11 -65°; C9-C10-C11-C12 -71°	0.2
4	C1-C2-C4-C5 57°; C8-C9-C10-C11 65°; C9-C10-C11-C12 -88°	1.1
5	C1-C2-C4-C5 -180°; C8-C9-C10-C11 -62°; C9-C10-C11-C12 108°	1.5